Computed enthalpies of homolysis (gas phase, 298.15 K, machine-learned potential, ±0.02 eV)

C#CCCCCCC#C:

bond	radicals formed	enthalpy of homolysis (eV)
C-H	[C]#CCCCCCC#C + [H] (hydrogen atom)	5.773
C-C	[C]#C + C#CCCCC[CH2]	5.434
C-H	C#CC[CH]CCCC#C + [H] (hydrogen atom)	4.342
C-H	C#CCC[CH]CCC#C + [H] (hydrogen atom)	4.322
C-C	C#CC[CH2] + C#CCC[CH2]	3.914
C-H	C#C[CH]CCCCC#C + [H] (hydrogen atom)	3.866
C-C	C#C[CH2] + C#CCCC[CH2]	3.408

C#CCCCCCC=O:

bond	radicals formed	enthalpy of homolysis (eV)
C-H	[C]#CCCCCCC=O + [H] (hydrogen atom)	5.766
C-C	[C]#C + [CH2]CCCCC=O	5.438
C-H	C#CC[CH]CCCC=O + [H] (hydrogen atom)	4.342
C-H	C#CCC[CH]CCC=O + [H] (hydrogen atom)	4.314
C-H	C#CCCC[CH]CC=O + [H] (hydrogen atom)	4.286
C-H	C#CCCCC[CH]C=O + [H] (hydrogen atom)	3.922
C-C	C#CC[CH2] + [CH2]CCC=O	3.909
C-H	C#C[CH]CCCCC=O + [H] (hydrogen atom)	3.880
C-H	C#CCCCCC[C]=O + [H] (hydrogen atom)	3.867
C-C	C#CCC[CH2] + [CH2]CC=O	3.865
C-C	C#CCCCC[CH2] + [CH]=O (formyl radical)	3.635
C-C	C#CCCC[CH2] + [CH2]C=O	3.586
C-C	C#C[CH2] + [CH2]CCCC=O	3.416

C#CCCCCCCC:

bond	radicals formed	enthalpy of homolysis (eV)
C-H	[C]#CCCCCCCC + [H] (hydrogen atom)	5.745
C-C	[C]#C + [CH2]CCCCCC	5.413
C-H	C#CCCCCCC[CH2] + [H] (hydrogen atom)	4.376
C-H	C#CC[CH]CCCCC + [H] (hydrogen atom)	4.315
C-H	C#CCC[CH]CCCC + [H] (hydrogen atom)	4.298
C-H	C#CCCC[CH]CCC + [H] (hydrogen atom)	4.279
C-H	C#CCCCC[CH]CC + [H] (hydrogen atom)	4.266
C-H	C#CCCCCC[CH]C + [H] (hydrogen atom)	4.256
C-C	C#CC[CH2] + [CH2]CCCC	3.876
C-H	C#C[CH]CCCCCC + [H] (hydrogen atom)	3.851
C-C	C#CCCCCC[CH2] + [CH3] (methyl radical)	3.850
C-C	C#CCC[CH2] + [CH2]CCC	3.832
C-C	C#CCCC[CH2] + [CH2]CC	3.825
C-C	C#CCCCC[CH2] + [CH2]C (ethyl radical)	3.810
C-C	C#C[CH2] + [CH2]CCCCC	3.380

C#CCCCCCCl:

bond	radicals formed	enthalpy of homolysis (eV)
C-H	[C]#CCCCCCCl + [H] (hydrogen atom)	5.774
C-C	[C]#C + [CH2]CCCCCl	5.434
C-H	C#CC[CH]CCCCl + [H] (hydrogen atom)	4.343
C-H	C#CCC[CH]CCCl + [H] (hydrogen atom)	4.313
C-H	C#CCCC[CH]CCl + [H] (hydrogen atom)	4.240
C-H	C#CCCCC[CH]Cl + [H] (hydrogen atom)	4.232
C-C	C#CC[CH2] + [CH2]CCCl	3.921
C-C	C#CCC[CH2] + [CH2]CCl	3.868
C-C	C#CCCC[CH2] + [CH2]Cl	3.844
C-H	C#C[CH]CCCCCl + [H] (hydrogen atom)	3.844
C-Cl	C#CCCCC[CH2] + [Cl] (chlorine atom)	3.692
C-C	C#C[CH2] + [CH2]CCCCl	3.403

C#CCCCCCSC:

bond	radicals formed	enthalpy of homolysis (eV)
C-H	[C]#CCCCCCSC + [H] (hydrogen atom)	5.771
C-C	[C]#C + [CH2]CCCCSC	5.438
C-H	C#CC[CH]CCCSC + [H] (hydrogen atom)	4.315
C-H	C#CCC[CH]CCSC + [H] (hydrogen atom)	4.301
C-H	C#CCCC[CH]CSC + [H] (hydrogen atom)	4.213
C-H	C#CCCCCCS[CH2] + [H] (hydrogen atom)	4.046
C-H	C#CCCCC[CH]SC + [H] (hydrogen atom)	4.018
C-C	C#CC[CH2] + [CH2]CCSC	3.907
C-H	C#C[CH]CCCCSC + [H] (hydrogen atom)	3.874
C-C	C#CCC[CH2] + [CH2]CSC	3.828
C-C	C#CCCC[CH2] + [CH2]SC	3.534
C-C	C#C[CH2] + [CH2]CCCSC	3.412
C-S	C#CCCCCC[S] + [CH3] (methyl radical)	3.170
C-S	C#CCCCC[CH2] + C[S]	3.158

C=CCCCCCCC:

bond	radicals formed	enthalpy of homolysis (eV)
C-H	[CH]=CCCCCCCC + [H] (hydrogen atom)	4.816
C-H	C=[C]CCCCCCC + [H] (hydrogen atom)	4.663
C-H	[CH2]CCCCCCC=C + [H] (hydrogen atom)	4.404
C-C	[CH]=C (vinyl radical) + [CH2]CCCCCC	4.326
C-H	C=CCCCC[CH]CC + [H] (hydrogen atom)	4.289
C-H	C=CC[CH]CCCCC + [H] (hydrogen atom)	4.286
C-H	C=CCC[CH]CCCC + [H] (hydrogen atom)	4.264
C-H	C=CCCC[CH]CCC + [H] (hydrogen atom)	4.261
C-H	C=CCCCCC[CH]C + [H] (hydrogen atom)	4.252
C-C	[CH2]CCCCCC=C + [CH3] (methyl radical)	3.852
C-C	[CH2]CC=C + [CH2]CCCC	3.837
C-C	[CH2]CCC=C + [CH2]CCC	3.827
C-C	[CH2]CCCC=C + [CH2]CC	3.824
C-C	[CH2]CCCCC=C + [CH2]C (ethyl radical)	3.809
C-H	C=C[CH]CCCCCC + [H] (hydrogen atom)	3.710
C-C	[CH2]C=C (allyl radical) + [CH2]CCCCC	3.203

C=CCCCCCOC:

bond	radicals formed	enthalpy of homolysis (eV)
C-H	[CH]=CCCCCCOC + [H] (hydrogen atom)	4.816
C-H	C=[C]CCCCCOC + [H] (hydrogen atom)	4.663
C-C	[CH]=C (vinyl radical) + [CH2]CCCCOC	4.348
C-H	C=CCCC[CH]COC + [H] (hydrogen atom)	4.348
C-H	C=CC[CH]CCCOC + [H] (hydrogen atom)	4.298
C-H	C=CCC[CH]CCOC + [H] (hydrogen atom)	4.297
C-H	[CH2]OCCCCCC=C + [H] (hydrogen atom)	4.166
C-H	C=CCCCC[CH]OC + [H] (hydrogen atom)	4.128
C-C	[CH2]CCC=C + [CH2]COC	3.900
C-C	[CH2]CC=C + [CH2]CCOC	3.875
C-C	[CH2]CCCC=C + [CH2]OC	3.753
C-O	[CH2]CCCCC=C + C[O] (methoxy radical)	3.729
C-H	C=C[CH]CCCCOC + [H] (hydrogen atom)	3.714
C-O	C=CCCCCC[O] + [CH3] (methyl radical)	3.626
C-C	[CH2]C=C (allyl radical) + [CH2]CCCOC	3.231

CC(=O)CCCCCS:

bond	radicals formed	enthalpy of homolysis (eV)
C-H	CC(=O)C[CH]CCCS + [H] (hydrogen atom)	4.296
C-H	CC(=O)CC[CH]CCS + [H] (hydrogen atom)	4.288
C-H	CC(=O)CCC[CH]CS + [H] (hydrogen atom)	4.254
C-H	[CH2]C(=O)CCCCCS + [H] (hydrogen atom)	4.222
C-H	CC(=O)CCCC[CH]S + [H] (hydrogen atom)	4.060
C-H	CC(=O)[CH]CCCCS + [H] (hydrogen atom)	3.988
C-C	[CH2]CC(C)=O + [CH2]CCS	3.908
C-C	[CH2]CCC(C)=O + [CH2]CS	3.877
S-H	CC(=O)CCCCC[S] + [H] (hydrogen atom)	3.802
C-C	[CH3] (methyl radical) + O=[C]CCCCCS	3.699
C-C	[CH2]C(C)=O + [CH2]CCCS	3.687
C-C	C[C]=O (acetyl radical) + [CH2]CCCCS	3.682
C-C	[CH2]CCCC(C)=O + [CH2]S	3.651
C-S	[CH2]CCCCC(C)=O + [SH] (sulfanyl radical)	3.289